## Geometry (calculated, gas phase, Å, at the energy minimum)

26
C12H8N4OS
H -0.757 2.699 -1.317
C 0.228 2.256 -1.332
C -3.610 -1.908 2.464
N 3.610 2.701 -2.623
C -2.805 -0.999 1.801
C 4.059 0.629 -1.317
C -0.772 0.545 0.165
C 1.644 0.445 -0.520
C 0.418 1.050 -0.583
N -1.435 -2.847 1.160
C 2.532 2.221 -1.991
H 4.542 -0.220 -0.862
O -1.677 1.286 0.496
H 1.106 3.737 -2.602
H -0.047 -1.374 0.016
C -2.291 -3.615 1.829
N -3.376 -3.225 2.492
C -1.698 -1.539 1.148
H -4.488 -1.567 2.997
N -0.760 -0.802 0.438
C 2.732 1.027 -1.226
H -3.013 0.056 1.781
H 1.814 -0.438 0.083
H -2.075 -4.675 1.832
S 4.871 1.726 -2.299
C 1.246 2.831 -2.031
SMILES: O=C(Nc1ccncn1)c1ccc2nscc2c1

24
C8H12O4
H -0.530 -0.374 -2.587
H -2.366 0.032 -1.017
H -0.689 -1.293 1.156
H -2.058 -1.691 -0.823
H -1.045 0.790 2.936
H -3.073 -0.720 1.729
C 0.339 0.692 -0.882
C 2.581 -0.298 -0.344
O 2.081 -1.153 0.341
C 1.843 0.827 -1.017
C -1.190 -0.416 0.734
C -0.335 -0.522 -1.526
H -2.740 0.957 1.296
C -1.619 -0.703 -0.705
C -2.289 0.034 1.683
H 2.155 0.873 -2.060
H 4.303 -0.971 -0.101
O -1.816 0.214 2.999
H 0.297 -1.402 -1.413
H -0.119 1.602 -1.284
O 0.298 1.372 1.445
C -0.112 0.638 0.573
H 2.180 1.752 -0.545
O 3.903 -0.239 -0.586
SMILES: O=C(O)C[C@H]1CC[C@H](CO)C1=O

24
C8H12O4
H 1.450 3.195 0.293
H 1.755 -1.262 -1.652
H 0.043 -1.123 -1.991
O -1.910 0.111 -0.024
C 1.282 1.050 0.230
C 0.530 -1.321 0.133
H 0.969 2.439 1.820
H -0.913 -2.900 -0.258
H -0.005 1.181 -1.473
H -0.909 -2.308 1.394
H 1.300 -2.024 0.459
C 0.675 -0.093 1.027
C 0.945 0.716 -1.223
C 0.833 2.414 0.735
O -0.499 2.727 0.383
O -3.126 -1.763 -0.057
O 0.359 -0.057 2.192
H -3.819 -1.103 -0.191
H 2.364 0.967 0.396
C -0.812 -2.002 0.350
C -1.972 -1.091 0.067
H 1.695 1.093 -1.915
C 0.825 -0.823 -1.293
H -1.059 1.975 0.598
SMILES: O=C(O)C[C@H]1CC[C@@H](CO)C1=O